# Conformers of C#CC[C@H]1C[C@H]1c1ccc(Cl)cc1 (calculated, isolated molecules, atoms numbered as in the SMILES, hydrogens last, machine-learned potential, ±0.1 kcal/mol)

conformer: shape, relative energy (kcal/mol)
- 1: C2-C3-C4-C5 -161°; C5-C6-C7-C8 144°, 0.00
- 2: C2-C3-C4-C5 84°; C5-C6-C7-C8 -29°, 0.47
- 3: C2-C3-C4-C5 -19°; C5-C6-C7-C8 -39°, 1.51